Enthalpies of isomers of C10H14N2O2S (computed, isolated molecules, 298.15 K, from a machine-learned potential, ±0.7 kcal/mol)

| isomer | relative enthalpy (kcal/mol) |
| --- | --- |
| c1cc(COCO[C@H]2NCCS2)ccn1 | 39.1 |
| C[C@H]1N[C@@H]2[C@H](S1)[C@@H](C#N)CC[C@H]2C(=O)O | 0.0 |